**Geometry, calculated (gas phase, Å, at the energy minimum)**

24
C7H14O2S
H -1.53 -0.09 -3.60
H 1.09 2.05 2.64
H -1.09 1.29 1.69
H -1.77 -0.02 0.17
H 1.90 -0.87 2.16
O -0.29 0.30 -1.97
H 0.87 0.72 3.79
H 0.86 1.14 0.12
C -0.63 -0.79 -1.18
H -0.84 1.55 -3.46
H -0.75 -0.37 2.24
C 1.80 0.15 1.80
C 0.50 -0.96 -0.18
H 0.29 -1.84 0.42
C 0.70 0.25 0.72
C -1.28 0.72 -2.91
C -0.30 0.55 1.87
H 1.42 -1.15 -0.74
H 0.32 -2.25 -2.76
H 2.79 0.54 1.56
H -2.19 1.05 -2.40
O -1.88 -0.63 -0.57
S -0.88 -2.33 -2.16
C 0.90 0.98 2.74
SMILES: CO[C@@](O)(S)CC1CCC1